Distorted molecules, computed forces (nN, ±0.014) and positions (pm). Atoms in the order of the SMILES, hydrogens last

C#CC[C@H](C=C)OC/C=C\OC

Energy above the relaxed shape: 1635 zJ

26
forces, positions
C 10.256 5.392 16.446 -310.0 -269.4 -105.2
C -7.737 -3.142 -15.476 -245.6 -243.6 4.8
C 6.701 -2.803 7.348 -170.0 -175.9 94.5
C -1.455 0.268 -6.910 -40.9 -96.3 77.6
C 3.364 -8.561 0.925 51.5 -175.7 -3.8
C -4.648 11.869 1.897 105.8 -175.0 -127.1
O -6.756 -7.193 0.969 25.2 -53.5 191.6
C 6.726 4.276 12.290 91.0 53.2 154.8
C 1.169 4.445 -12.469 18.9 178.4 152.0
C -2.803 -3.166 15.507 36.4 242.0 -2.9
O -6.223 -0.104 6.092 131.7 192.9 -91.7
C 23.030 0.394 -5.899 97.4 271.0 -193.8
H -5.157 -3.849 -7.331 -359.9 -305.5 -177.8
H -5.038 4.969 3.565 -224.3 -118.8 154.1
H 0.993 0.464 -1.058 -150.9 -251.8 176.7
H -0.490 -0.338 0.552 -64.9 -7.1 15.9
H -0.387 2.959 -1.876 73.6 -275.6 57.7
H 2.347 -2.834 -1.339 182.1 -229.6 -167.1
H 0.799 -5.909 0.809 89.6 -54.7 -172.1
H 1.845 0.365 -4.692 181.6 30.7 110.5
H -1.764 2.212 -2.742 159.1 49.1 263.5
H 1.772 -1.204 -1.298 -62.0 219.5 218.2
H 2.484 -1.535 -3.180 -21.9 340.3 10.9
H -3.634 2.608 3.757 176.2 217.6 -292.2
H -14.670 1.353 -5.809 24.6 295.9 -244.0
H -0.724 -0.940 -0.079 152.2 369.0 -181.7

C=CCCC(=O)CC(F)(F)F

Energy above the relaxed shape: 138 zJ

20
forces, positions
C 0.347 0.943 7.035 146.9 -92.6 -307.4
C -2.827 -0.678 -4.516 127.2 -116.2 -170.7
C 0.455 4.165 -6.388 161.3 -24.2 -57.3
C -1.123 0.690 -3.940 45.5 45.1 8.7
C -0.737 -0.992 2.055 -42.3 -46.7 81.0
O 0.762 -1.032 -0.439 -13.3 -161.0 106.4
C -3.045 -4.052 -2.180 -174.2 1.9 133.3
C -0.810 3.460 -0.107 -168.9 122.7 212.6
F 0.707 -0.380 0.230 -78.3 120.9 309.3
F 0.943 0.017 -0.335 -145.8 232.7 137.7
F -1.707 -0.119 1.340 -285.9 146.6 267.9
H 0.068 -0.046 -0.260 201.8 -4.6 -337.9
H -0.632 -1.471 -1.642 107.6 -158.1 -378.3
H 1.706 1.462 -0.501 60.3 -203.5 -143.7
H 3.189 -2.474 4.337 213.3 -82.4 5.9
H -1.263 -1.986 1.575 228.7 57.6 -103.7
H 1.137 -0.653 1.574 -17.2 96.3 -71.6
H 0.159 1.082 1.120 81.9 122.1 72.5
H 1.094 1.770 -1.529 -218.2 -80.5 199.3
H 1.578 0.292 2.568 -244.9 13.1 42.3